# Computed geometry (gas phase, Å, at the energy minimum)

45
C17H24O3S
H -3.1381 3.9281 0.2286
C 1.9488 -2.5401 0.0180
H 4.1502 -5.0801 0.4719
H 3.5237 1.0152 4.3351
H 3.2947 -0.7021 3.8973
C -2.3366 2.4510 -1.1288
H 0.8716 1.4888 0.9177
C 4.6867 -3.0143 0.2447
C 3.7888 -4.0725 0.3255
H -2.0712 0.3475 -3.1313
C -1.7866 1.5408 -0.0254
C 2.8517 -1.4776 -0.0527
C -3.8441 0.4708 -1.8868
H -1.1691 2.1405 0.6484
H 0.8893 -2.3487 -0.0609
H -0.1790 0.8393 -1.2559
C 2.4227 -3.8296 0.2217
H 4.9110 -0.8845 0.0317
O 1.0178 -1.1428 2.7162
C -2.4715 3.8869 -0.6348
C 4.2208 -1.7160 0.0696
H -4.6752 0.3063 -2.5743
H -2.2278 -1.2572 -0.5294
H -1.5064 4.2956 -0.3351
H -0.9066 -1.3875 -1.6769
H 1.7201 -4.6476 0.2939
H -1.6049 2.4496 -1.9436
H -2.5933 1.1253 0.5841
H 2.0132 0.1626 4.7639
H -4.1438 0.0118 -0.9414
H 5.7488 -3.1951 0.3323
H -4.4773 2.3362 -1.0400
C 2.8083 0.2609 4.0296
O -0.2179 -0.2258 0.5106
H -2.9191 -1.1646 -2.9258
H -2.8881 4.5321 -1.4088
C 0.9691 0.4006 0.8598
C 1.3988 -0.1202 2.2193
O 2.2780 0.7196 2.7807
C -1.6585 -0.7026 -1.2804
C -2.6033 -0.2643 -2.3972
C -3.6788 1.9799 -1.6972
C -0.9185 0.4125 -0.5678
H -3.8292 2.4835 -2.6557
S 2.3307 0.1877 -0.3504
SMILES: COC(=O)[C@H](O[C@H]1CCCC[C@@H](C)C1)Sc1ccccc1

45
C17H24O3S
C 0.0293 -0.5512 -2.4867
H 1.8200 1.1620 1.9115
C -0.6971 0.8756 4.1702
H -1.6834 -1.8117 -2.4388
H -1.1490 -1.3215 -0.8498
C -1.2113 2.5500 2.5167
C 2.5778 -2.2326 1.0783
H 1.1936 -0.1203 3.9389
H 0.4550 -0.9380 -3.4177
H 2.9996 -1.3433 1.5480
H -3.6506 3.5062 -2.4895
C 1.1815 0.0157 -1.6683
H -0.9711 0.3208 5.0565
H -2.5050 2.0333 4.1452
C 0.5204 0.6276 3.5430
H -3.7559 1.7631 -2.1092
H 2.9843 -0.4575 -0.6717
C -0.7938 -1.6549 -1.8264
C 2.1352 -1.0131 -1.0747
C 1.5193 -1.8605 0.0463
O -2.0678 1.0243 -0.2722
C -0.0263 -2.9746 -1.7168
H 0.2027 -3.5067 0.3571
C 0.8276 -3.1292 -0.4560
C 0.8782 1.3430 2.4077
S 0.4646 3.2156 0.4412
H 2.1532 -2.8614 1.8619
H 3.3946 -2.7875 0.6117
C -1.4253 1.8189 -0.9040
C -1.5591 1.8392 3.6598
O 0.7265 0.7807 -0.5429
C -3.3819 2.7300 -1.7826
H -1.8806 3.2924 2.1054
H 0.7757 -1.2393 0.5475
H -3.7818 2.9525 -0.7964
H 1.7549 0.6907 -2.3165
H 2.5238 -1.6496 -1.8746
H 1.5859 -3.8970 -0.6392
O -1.9507 2.7227 -1.7448
C 0.0062 2.2998 1.8872
H 0.6062 -3.0768 -2.6031
H -0.6226 0.2755 -2.7832
C 0.0851 1.9717 -0.8408
H -0.7276 -3.8094 -1.7564
H 0.4394 2.4247 -1.7714
SMILES: COC(=O)[C@H](O[C@@H]1CCCC[C@@H](C)C1)Sc1ccccc1

25
C8H14O3
H -0.4275 -0.6899 -1.0439
H 3.2428 0.1254 -0.9130
O 0.7726 -2.5573 0.4690
H 1.1104 1.0700 -1.8289
H 2.1021 -1.1503 -1.3058
H 1.0621 -1.6587 2.3081
C 2.3445 -0.8259 0.8014
H 1.3795 1.5973 -0.1706
O -1.1469 1.1676 -0.5136
C -3.3508 1.9258 -0.7600
C 2.2841 -0.3110 -0.6331
O -2.7590 -0.4014 -0.6076
C 1.0055 -1.3870 1.2494
H 2.6168 -0.0101 1.4760
C -0.1106 -0.3662 1.0559
H 3.1031 -1.6023 0.9011
H 0.0654 0.4866 1.7167
H -4.3688 1.5678 -0.8610
H -3.0706 2.5164 -1.6294
C 1.1743 0.7246 -0.7969
C -2.4217 0.7560 -0.6215
H -3.2635 2.5661 0.1155
H -0.1182 -2.8674 0.6460
H -1.0729 -0.8044 1.3257
C -0.1526 0.1281 -0.3795
SMILES: CC(=O)O[C@H]1CCC[C@H](O)C1

25
C8H14O3
H -0.2146 1.0687 -1.2716
H -0.3948 -0.8604 1.0790
H -0.2051 -3.9253 -1.7969
H 2.7587 1.1567 1.5649
C 1.5473 -0.2065 0.4174
H 2.0366 -1.1099 0.7813
O -1.0905 3.0880 0.2034
H -0.9484 -2.7861 -2.9082
H -0.9600 1.5987 1.6309
C 0.9718 2.1904 0.9363
C 1.7020 0.9392 1.4137
H 1.4118 2.5484 0.0020
C -1.0675 -3.2795 -1.9457
H -1.7008 0.5263 -0.4739
O 0.0122 -1.5277 -0.8258
O -2.0513 -2.0737 -0.1102
C -1.1234 -2.2476 -0.8590
C -0.6452 0.7543 -0.3179
H 2.0161 0.0609 -0.5327
H -1.9805 -3.8634 -1.9357
H 1.3024 0.6319 2.3842
H 1.0554 2.9958 1.6656
C -0.4915 1.8922 0.6827
C 0.0803 -0.4872 0.1704
H -2.0209 2.9159 0.0456
SMILES: CC(=O)O[C@H]1CCC[C@@H](O)C1

32
C11H9BrN4O7
O -2.9431 -5.2654 -0.1138
N 0.9307 2.9543 1.2687
H 0.0705 5.4343 1.3643
C 1.4068 1.9826 0.6131
O -0.1741 0.4196 -2.7114
C 0.0397 -1.3330 -0.4617
H -2.1277 -4.6353 1.2099
C -1.2068 -3.2095 0.4308
H 2.4091 1.9103 0.1982
O -3.0697 -4.7692 -2.1990
N -0.0193 -0.7863 -2.8561
O -1.5178 -3.9291 1.4981
H -0.3392 0.9045 0.7083
H 2.5251 5.1869 3.2522
O -1.7618 -2.8446 -3.2154
N 0.6081 0.8693 0.3682
C -1.3138 -2.6774 -1.9800
C 1.0534 -0.2224 -0.3029
C -1.7031 -3.4711 -0.8698
C 1.1364 5.4195 1.5273
C -0.3351 -2.1275 0.6103
Br 0.3489 -1.8279 2.3321
N -2.6204 -4.5594 -1.0714
H -2.3783 -3.5996 -3.2062
O 2.1680 -0.3541 -0.7587
H 0.8969 4.3849 3.4708
H 1.6866 6.2516 1.1169
C 1.7902 4.0678 1.4848
H 2.7883 4.0072 1.0628
C 1.6336 4.7881 2.7943
O 0.4515 -1.3384 -3.8308
C -0.4333 -1.6307 -1.7339
SMILES: O=C(N/C=N/C1CC1)c1c(Br)c(O)c([N+](=O)[O-])c(O)c1[N+](=O)[O-]

33
C13H16O4
H 0.6607 0.3485 0.2452
O 3.5889 -4.6462 -0.3990
C -1.2483 0.7327 -0.6813
H 0.8520 2.1539 -1.6324
C 0.4685 -2.0808 0.6802
O 2.1327 -3.3686 -1.5229
H -0.1606 0.0164 2.5420
C -2.0895 3.0727 -0.2427
H -1.8373 0.2129 1.9903
C 2.3928 -4.0511 -0.5667
C -1.9269 4.4545 -0.2658
H 1.2287 -5.4356 0.5152
O 1.4696 -1.6512 1.1974
H 1.1504 4.6003 -1.6685
H -2.7119 5.0946 0.1119
C -0.8016 0.5016 1.8094
H -0.6313 6.0826 -0.7961
C 0.2415 4.1764 -1.2650
H 4.1262 -4.3942 -1.1604
C -0.7593 5.0098 -0.7752
C 1.4499 -4.3688 0.5602
H 1.9711 -4.1864 1.4980
H -0.7149 1.5800 1.9335
H -0.9541 0.2939 -1.6354
C 0.0731 2.7973 -1.2422
C -0.3894 0.1078 0.4087
O -0.5435 -1.3223 0.2429
C 0.1825 -3.5457 0.4664
H -0.5297 -3.8557 1.2325
C -1.0939 2.2282 -0.7295
H -2.2916 0.4661 -0.5044
H -3.0017 2.6442 0.1526
H -0.3030 -3.6679 -0.4989
SMILES: C[C@H](Cc1ccccc1)OC(=O)CCC(=O)O